Conformers of C(=C/[C@@H]1CS1)/[C@H]1N[C@H]2CCCC[C@H]2CS1, computed (gas phase, atoms numbered as in the SMILES, hydrogens last, ±0.1 kcal/mol):

| conformer | shape | ΔE (kcal/mol) |
| --- | --- | --- |
| 1 | C1-C2-C3-C4 -153°; C2-C1-C6-N7 64° | 0.00 |
| 2 | C1-C2-C3-C4 -158°; C2-C1-C6-N7 74° | 0.05 |
| 3 | C1-C2-C3-C4 -167°; C2-C1-C6-N7 -60° | 0.83 |
| 4 | C1-C2-C3-C4 -154°; C2-C1-C6-N7 127° | 2.53 |
| 5 | C1-C2-C3-C4 -67°; C2-C1-C6-N7 -25° | 3.30 |